Reaction enthalpies from bond strengths, calculated (gas phase, 298.15 K, bond dissociation enthalpies in kJ/mol, ±2 kJ/mol):

CN=C(CCCO)S(C)=O + ClCl (chlorine) -> CN=C(CCCO)S(=O)CCl + Cl (hydrogen chloride); broken C-H in CN=C(CCCO)S(C)=O 426, Cl-Cl in ClCl (chlorine) 242; formed C-Cl in CN=C(CCCO)S(=O)CCl 336, H-Cl in Cl (hydrogen chloride) 431; ΔH 668 - 767 = -99 kJ/mol